Enthalpies of isomers, calculated (isolated molecules, 298.15 K)

C12H20BN3O5S2 (±0.014 eV)

isomer: enthalpy above the lowest of these (eV)
O=S(=O)(N[C@]12CCCC[C@@H]1[C@@H](B(O)O)SCCC2)c1ncon1: 0.151
O=S(=O)(N[C@]12CCCC[C@H]1[C@@H](B(O)O)SCCC2)c1ncon1: 0.292
O=S(=O)(N[C@]12CCCC[C@@H]1[C@H](B(O)O)SCCC2)c1ncon1: 0.000
O=S(=O)(N[C@]12CCCC[C@H]1[C@H](B(O)O)SCCC2)c1ncon1: 0.374

C14H12N2O (±0.03 eV)

C(=C\c1ccncc1)/C=N/Oc1ccccc1: 2.690
COc1nc2ccc(-c3ccccc3)cc2[nH]1: 0.000
N#CC[C@H]1CC[C@H](c2ccc(C#N)cc2)C1=O: 0.630

C12H20N2O2S (±0.012 eV)

NC(=O)[C@H]1CCS[C@H]2[C@@H](CCC[C@@H]2/C=N\O)C1: 0.053
NC(=O)[C@H]1CCS[C@H]2[C@@H](CCC[C@H]2/C=N\O)C1: 0.031
NC(=O)[C@H]1CCS[C@H]2[C@H](CCC[C@H]2/C=N/O)C1: 0.000
NC(=O)[C@H]1CCS[C@H]2[C@H](CCC[C@@H]2/C=N\O)C1: 0.066

C12H12ClNO3 (±0.012 eV)

O=C1[C@H](CCl)CC[C@H]1c1ccc([N+](=O)[O-])cc1: 0.000
O=C1[C@H](CCl)CC[C@@H]1c1ccc([N+](=O)[O-])cc1: 0.011

C12H16ClN3O2S (±0.013 eV)

CC[C@]1(/C=N/O)C[C@@H]1COc1ccc(SCCl)nn1: 0.047
CC[C@]1(/C=N/O)C[C@H]1COc1ccc(SCCl)nn1: 0.000
CC[C@]1(/C=N\O)C[C@H]1COc1ccc(SCCl)nn1: 0.082
CC[C@]1(/C=N\O)C[C@@H]1COc1ccc(SCCl)nn1: 0.056

C12H20F3NO6S (±0.014 eV)

COC(=O)O[C@](C[C@@H](C)O)(OC(F)(F)F)[C@]1(NCSC)CCO1: 0.104
COC(=O)O[C@](C[C@H](C)O)(OC(F)(F)F)[C@@]1(NCSC)CCO1: 0.025
COC(=O)O[C@](C[C@@H](C)O)(OC(F)(F)F)[C@@]1(NCSC)CCO1: 0.000
COC(=O)O[C@](C[C@H](C)O)(OC(F)(F)F)[C@]1(NCSC)CCO1: 0.055

C15H25BrN2O4S (±0.014 eV)

CC(=O)N[C@H](O[C@]1(S)CCCN(C)C1)C(=O)O[C@H]1CCC[C@@H]1Br: 0.023
CC(=O)N[C@H](O[C@@]1(S)CCCN(C)C1)C(=O)O[C@H]1CCC[C@H]1Br: 0.035
CC(=O)N[C@H](O[C@]1(S)CCCN(C)C1)C(=O)O[C@H]1CCC[C@H]1Br: 0.031
CC(=O)N[C@H](O[C@]1(S)CCCN(C)C1)C(=O)O[C@@H]1CCC[C@H]1Br: 0.000

C11H13NO (±0.01 eV)

C=C[C@H](N)O/C=C\c1ccccc1: 0.000
C=C[C@H](N)O/C=C/c1ccccc1: 0.026